Electron affinities of radicals (computed, gas phase, 298.15 K, from a machine-learned potential, ±0.5 kcal/mol)

| radical | anion | electron affinity (kcal/mol) |
| --- | --- | --- |
| C[C](CCN)C(=O)OO | C[C-](CCN)C(=O)OO | 44.4 |
| CC(CCN)C(=O)O[O] | CC(CCN)C(=O)O[O-] | 53.5 |
| C[C](CCN)C(N)=O | C[C-](CCN)C(N)=O | 32.1 |
| CC(CCN)C([NH])=O | CC(CCN)C([NH-])=O | 69.8 |
| CC(CC[NH])N(C)C | CC(CC[NH-])N(C)C | 18.0 |
| CC(CC[NH])P(C)(C)=O | CC(CC[NH-])P(C)(C)=O | 29.3 |
| C[C](CCN)S(C)(=O)=O | C[C-](CCN)S(C)(=O)=O | 39.7 |
| CC(CC[NH])S(C)(=O)=O | CC(CC[NH-])S(C)(=O)=O | 35.1 |
| [CH2]S(=O)(=O)C(C)CCN | [CH2-]S(=O)(=O)C(C)CCN | 52.2 |
| CC(CC[NH])[N+](=O)[O-] | CC(CC[NH-])[N+](=O)[O-] | 30.0 |
| C[C](CCO)C(=O)OO | C[C-](CCO)C(=O)OO | 50.5 |
| CC(CCO)C(=O)O[O] | CC(CCO)C(=O)O[O-] | 58.2 |
| CC(CC[O])C(C)(C)C | CC(CC[O-])C(C)(C)C | 44.7 |